## Bonds broken and formed (computed, gas phase, 298.15 K, bond dissociation enthalpies in kcal/mol, machine-learned potential, ±0.6 kcal/mol)

CN(C)C1CCC(Cc2ccccc2)CC1 + F (hydrogen fluoride) -> FC1CCC(Cc2ccccc2)CC1 + CNC (dimethylamine)
Broken: C-N in CN(C)C1CCC(Cc2ccccc2)CC1 77.5, F-H in F (hydrogen fluoride) 136.3
Formed: C-F in FC1CCC(Cc2ccccc2)CC1 115.5, N-H in CNC (dimethylamine) 93.8
ΔH = 213.8 - 209.3 = 4.5 kcal/mol

CCCNS(=O)(=O)CCl + BrBr (bromine) -> CC(Br)CNS(=O)(=O)CCl + Br (hydrogen bromide)
Broken: C-H in CCCNS(=O)(=O)CCl 99.3, Br-Br in BrBr (bromine) 46.0
Formed: C-Br in CC(Br)CNS(=O)(=O)CCl 72.1, H-Br in Br (hydrogen bromide) 87.2
ΔH = 145.3 - 159.3 = -14.0 kcal/mol